Isomers, calculated (gas phase, 298.15 K)

C6H15N3O3S (±0.6 kcal/mol):

{"isomer": "CN(C)CNC(=O)NCS(C)(=O)=O", "delta_h_relative_to_the_lowest_isomer_listed_kcal_per_mol": 0.0}
{"isomer": "CO[C@@]1(S(N)(=O)=O)CCCNCN1", "delta_h_relative_to_the_lowest_isomer_listed_kcal_per_mol": 20.3}
{"isomer": "CN(C)CNC(=O)[C@@H](N)S(C)(=O)=O", "delta_h_relative_to_the_lowest_isomer_listed_kcal_per_mol": 6.8}
{"isomer": "CC(=O)NCS(=O)(=O)NCN(C)C", "delta_h_relative_to_the_lowest_isomer_listed_kcal_per_mol": 5.0}
{"isomer": "CN(C)[C@@H](N)C(=O)NCS(C)(=O)=O", "delta_h_relative_to_the_lowest_isomer_listed_kcal_per_mol": 6.9}
{"isomer": "CO[C@@]1(S(N)(=O)=O)CCNCNC1", "delta_h_relative_to_the_lowest_isomer_listed_kcal_per_mol": 27.1}

C11H22ClFN2O2SSi (±0.3 kcal/mol):

{"isomer": "CO[C@@]12C[C@@](F)([Si](C)(C)C)[C@@H](O)C[C@@]1(Cl)S[C@@H]2NN", "delta_h_relative_to_the_lowest_isomer_listed_kcal_per_mol": 11.8}
{"isomer": "CO[C@@]12C[C@](F)([Si](C)(C)C)[C@@H](O)C[C@@]1(Cl)S[C@H]2NN", "delta_h_relative_to_the_lowest_isomer_listed_kcal_per_mol": 10.4}
{"isomer": "CO[C@@]12C[C@@](F)([Si](C)(C)C)[C@H](O)C[C@]1(Cl)S[C@H]2NN", "delta_h_relative_to_the_lowest_isomer_listed_kcal_per_mol": 0.0}
{"isomer": "CO[C@@]12C[C@](F)([Si](C)(C)C)[C@@H](O)C[C@]1(Cl)S[C@@H]2NN", "delta_h_relative_to_the_lowest_isomer_listed_kcal_per_mol": 0.1}

C5H7NO4S2 (±0.5 kcal/mol):

{"isomer": "O=C(O)[C@@H]1CS[C@@](S)([N+](=O)[O-])C1", "delta_h_relative_to_the_lowest_isomer_listed_kcal_per_mol": 0.0}
{"isomer": "C[S@@](=O)c1cc(S(C)(=O)=O)on1", "delta_h_relative_to_the_lowest_isomer_listed_kcal_per_mol": 24.3}

C8H18NP (±0.2 kcal/mol):

{"isomer": "CP(C)[C@@H]1CCC[C@@H]1CN", "delta_h_relative_to_the_lowest_isomer_listed_kcal_per_mol": 1.2}
{"isomer": "CP(C)[C@@H]1CCC[C@H]1CN", "delta_h_relative_to_the_lowest_isomer_listed_kcal_per_mol": 0.0}

C6H9NO3 (±0.2 kcal/mol):

{"isomer": "CO/N=C/C=C/CC(=O)O", "delta_h_relative_to_the_lowest_isomer_listed_kcal_per_mol": 0.0}
{"isomer": "CO/N=C/C=C\\CC(=O)O", "delta_h_relative_to_the_lowest_isomer_listed_kcal_per_mol": 1.7}
{"isomer": "CO/N=C\\C=C/CC(=O)O", "delta_h_relative_to_the_lowest_isomer_listed_kcal_per_mol": 2.5}
{"isomer": "CO/N=C\\C=C\\CC(=O)O", "delta_h_relative_to_the_lowest_isomer_listed_kcal_per_mol": 0.8}

C6H14N2O2S2 (±0.5 kcal/mol):

{"isomer": "CN[C@@H]1CC[C@H](S(N)(=O)=O)CS1", "delta_h_relative_to_the_lowest_isomer_listed_kcal_per_mol": 3.5}
{"isomer": "CSN1CCN(S(C)(=O)=O)CC1", "delta_h_relative_to_the_lowest_isomer_listed_kcal_per_mol": 21.9}
{"isomer": "NC[C@@]1(S(N)(=O)=O)CCCCS1", "delta_h_relative_to_the_lowest_isomer_listed_kcal_per_mol": 0.0}
{"isomer": "NC[C@@H]1CCS[C@@H](S(N)(=O)=O)C1", "delta_h_relative_to_the_lowest_isomer_listed_kcal_per_mol": 1.8}
{"isomer": "CS[C@@]1(S(N)(=O)=O)CCCCN1", "delta_h_relative_to_the_lowest_isomer_listed_kcal_per_mol": 2.8}
{"isomer": "CNS(=O)(=O)[C@@H]1C[C@H](C)SCN1", "delta_h_relative_to_the_lowest_isomer_listed_kcal_per_mol": 8.3}